Isomers of C8H12FNOS (calculated, isolated molecules, 298.15 K, from a machine-learned potential, ±0.9 kJ/mol):

{"isomer": "C=CN(O/C=C\\F)[C@@H]1CC[C@H]1S", "delta_h_relative_to_the_lowest_isomer_listed_kj_per_mol": 1}
{"isomer": "C=CN(O/C=C\\F)[C@@H]1CC[C@@H]1S", "delta_h_relative_to_the_lowest_isomer_listed_kj_per_mol": 8}
{"isomer": "C=CN(O/C=C/F)[C@@H]1CC[C@H]1S", "delta_h_relative_to_the_lowest_isomer_listed_kj_per_mol": 0}
{"isomer": "C=CN(O/C=C/F)[C@@H]1CC[C@@H]1S", "delta_h_relative_to_the_lowest_isomer_listed_kj_per_mol": 8}